Reaction energies (calculated, gas phase, 298.15 K, ±2 kJ/mol)

reaction: type | ΔH (kJ/mol) | Gibbs energy of reaction (kJ/mol) | log10 K
COC(C)(Br)OC + ClCl → COC(Br)(CCl)OC + Cl: chlorination of a saturated carbon | -109 | -106 | 18.6
COC(C)(Br)OC + N → COC(C)(N)OC + Br: exchange of bromine for amino | 6 | 8 | -1.4
CC(C)(C=O)CS + O → CC(C)(CS)C(O)O: hydration of the carbonyl group | -28 | 21 | -3.6
CC(C)(C=O)CS + NO → CC(C)(C=NO)CS + O: oxime formation | -52 | -45 | 7.9
O=C(N[SiH3])NCO + ClCl → O=C(N[SiH3])NC(O)Cl + Cl: chlorination of a saturated carbon | -131 | -128 | 22.4
O=C(N[SiH3])NCO → O=CNC(=O)N[SiH3] + [H][H]: loss of hydrogen from the alcohol | 27 | -8 | 1.4
CS(=O)C1C=CNC=C1 + [H][H] → CS(=O)C1C=CNCC1: hydrogenation of the C=C bond | -92 | -54 | 9.5
CS(=O)C1C=CNC=C1 + ClCl → CS(=O)C1(Cl)C=CNC=C1 + Cl: chlorination of a saturated carbon | -130 | -129 | 22.5
C=CCC=CCO + Cl → C=CCC(Cl)CCO: addition of hydrogen chloride to the C=C bond | -70 | -24 | 4.1
C=CCC=CCO + Br → C=CCCC(Br)CO: addition of hydrogen bromide to the C=C bond | -83 | -34 | 6.0
N#CCC(=O)NCO + O → NC(=O)CC(=O)NCO: addition of water to the C≡N bond | -86 | -38 | 6.6
N#CCC(=O)NCO + C → C#N + CCC(=O)NCO: exchange of groups with methane | 32 | 30 | -5.3
CC(C)(N)CCl + C → CC + CC(N)CCl: exchange of groups with methane | 25 | 20 | -3.4
CC(C)(N)CCl + ClCl → CC(C)(N)C(Cl)Cl + Cl: chlorination of a saturated carbon | -115 | -112 | 19.6